## Calculated conformers (isolated molecules, atoms numbered as in the SMILES, hydrogens last, from a machine-learned potential, ±0.004 eV)

### CNc1c(C#N)c(C)nc(C[N+](=O)[O-])c1C(F)F

{"conformer": "1", "shape": "C1-N2-C3-C4 119°; N9-C10-C11-N12 86°; C10-C11-N12-O13 -4°; C10-C15-C16-F17 -79°", "energy_above_the_lowest_ev": 0.000}
{"conformer": "2", "shape": "C1-N2-C3-C4 118°; N9-C10-C11-N12 -93°; C10-C11-N12-O13 1°; C10-C15-C16-F17 51°", "energy_above_the_lowest_ev": 0.016}
{"conformer": "3", "shape": "C1-N2-C3-C4 120°; N9-C10-C11-N12 -62°; C10-C11-N12-O13 142°; C10-C15-C16-F17 44°", "energy_above_the_lowest_ev": 0.022}

### CS(=O)(=O)CO[SiH2]F

{"conformer": "1", "shape": "C1-S2-C5-O6 67°; S2-C5-O6-Si7 70°; C5-O6-Si7-F8 139°", "energy_above_the_lowest_ev": 0.000}
{"conformer": "2", "shape": "C1-S2-C5-O6 -60°; S2-C5-O6-Si7 -62°; C5-O6-Si7-F8 96°", "energy_above_the_lowest_ev": 0.035}
{"conformer": "3", "shape": "C1-S2-C5-O6 63°; S2-C5-O6-Si7 79°; C5-O6-Si7-F8 36°", "energy_above_the_lowest_ev": 0.061}
{"conformer": "4", "shape": "C1-S2-C5-O6 -60°; S2-C5-O6-Si7 122°; C5-O6-Si7-F8 -68°", "energy_above_the_lowest_ev": 0.119}

### C#CCOCCCO

{"conformer": "1", "shape": "C2-C3-O4-C5 68°; C3-O4-C5-C6 -177°; O4-C5-C6-C7 60°; C5-C6-C7-O8 -74°; C6-C7-O8-H18 48°; hydrogen bond O8-H···O4 2.02 Å", "energy_above_the_lowest_ev": 0.000}
{"conformer": "2", "shape": "C2-C3-O4-C5 67°; C3-O4-C5-C6 178°; O4-C5-C6-C7 -60°; C5-C6-C7-O8 74°; C6-C7-O8-H18 -46°; hydrogen bond O8-H···O4 2.01 Å", "energy_above_the_lowest_ev": 0.005}
{"conformer": "3", "shape": "C2-C3-O4-C5 -178°; C3-O4-C5-C6 180°; O4-C5-C6-C7 -58°; C5-C6-C7-O8 75°; C6-C7-O8-H18 -49°; hydrogen bond O8-H···O4 2.03 Å", "energy_above_the_lowest_ev": 0.041}
{"conformer": "4", "shape": "C2-C3-O4-C5 61°; C3-O4-C5-C6 72°; O4-C5-C6-C7 59°; C5-C6-C7-O8 -68°; C6-C7-O8-H18 54°; hydrogen bond O8-H···O4 2.05 Å", "energy_above_the_lowest_ev": 0.043}
{"conformer": "5", "shape": "C2-C3-O4-C5 68°; C3-O4-C5-C6 -177°; O4-C5-C6-C7 -50°; C5-C6-C7-O8 -51°; C6-C7-O8-H18 78°", "energy_above_the_lowest_ev": 0.066}